One bond to hydrogen stretched or pressed, computed positions (Å) and forces (kJ/mol/Å, ±0.9). Atoms in the order of the SMILES, hydrogens last

molecule,bond,relaxed length (Å),length (Å),"force on H, away from its neighbour (kJ/mol/Å)",energy above the relaxed shape (kJ/mol)
C/N=C(\Cl)Cc1ccc(F)cc1,C1–H14,1.091,1.417,-424.8,94.6

## C/N=C(\Cl)Cc1ccc(F)cc1

atom x y z Fx Fy Fz
C1 1.391 1.412 -3.166 131.3 302.7 56.7
N2 1.654 0.637 -1.967 8.0 34.1 -39.6
C3 1.256 1.031 -0.849 -14.1 12.4 18.9
Cl4 0.350 2.542 -0.616 6.9 -6.8 0.5
C5 1.445 0.261 0.424 -1.1 -1.9 -1.7
C6 0.147 -0.347 0.897 0.8 -0.1 -0.8
C7 -0.499 0.125 2.034 -0.5 -1.0 0.9
C8 -1.703 -0.431 2.456 -1.2 0.5 1.0
C9 -2.246 -1.462 1.714 2.6 -0.3 -2.6
F10 -3.408 -2.007 2.111 -0.2 0.0 0.2
C11 -1.634 -1.955 0.574 -2.1 0.3 2.1
C12 -0.432 -1.388 0.171 1.1 0.5 0.2
H13 1.862 0.921 -4.011 16.8 25.0 1.5
H14 1.901 2.728 -3.042 -155.5 -393.2 -41.6
H15 0.318 1.484 -3.344 6.7 28.4 5.7
H16 2.178 -0.515 0.212 0.5 -0.7 0.6
H17 1.846 0.926 1.188 0.0 0.4 -1.3
H18 -0.063 0.937 2.600 0.4 0.6 -0.1
H19 -2.215 -0.078 3.338 0.5 0.0 -0.9
H20 -2.095 -2.762 0.025 -0.3 -0.7 -0.3
H21 0.062 -1.755 -0.719 -0.7 0.3 0.6